**Computed geometry (isolated molecules, Å, at the energy minimum)**

16
C6H7ClN2
C -0.5004 0.5144 -0.6548
H 1.5164 2.2776 -0.6326
C 0.6181 -0.0439 -0.0377
H 1.3065 -1.4792 1.4079
N 1.9124 0.3287 -0.3933
H -2.9551 -1.2490 0.9091
H -0.4032 1.2776 -1.4111
C -0.8316 -1.4718 1.2623
C -1.9592 -0.9232 0.6535
H 1.9754 1.4878 -1.9937
C -1.7661 0.0643 -0.2964
H -0.9539 -2.2427 2.0098
N 2.1491 1.5748 -1.0021
C 0.4402 -1.0430 0.9284
H 2.5937 0.1544 0.3255
Cl -3.1424 0.7733 -1.0750
SMILES: NNc1cccc(Cl)c1

17
C6H7ClN2O
C 0.3806 1.3784 1.2840
H -2.1368 -1.2733 0.0146
N -1.1822 -2.2420 -1.4604
C 1.6156 1.4438 0.6445
H 2.3753 2.1153 1.0132
C -0.4041 -0.2861 -0.2732
N -1.4566 -1.0866 -0.7029
C 1.8278 0.6338 -0.4569
H 2.7769 0.6677 -0.9711
C 0.8292 -0.2265 -0.9134
O -1.8385 0.4344 1.4503
H 1.0094 -0.8449 -1.7801
H -1.8472 1.0265 2.2106
C -0.6253 0.5340 0.8470
H -1.0756 -1.9727 -2.4287
Cl 0.0605 2.3605 2.6787
H -0.3091 -2.6624 -1.1564
SMILES: NNc1cccc(Cl)c1O

44
C14H23ClN6
H -2.6534 -3.2011 1.5392
H 0.2473 -1.3966 -2.3979
C -3.4660 -1.8938 0.0393
C -3.1042 -1.4239 -1.3739
H -1.2004 -1.2919 1.6558
H -3.2087 -2.2668 -2.0613
H 2.5880 4.0659 1.3459
H -5.0626 0.0167 -0.3114
H 3.8890 -0.8332 -1.3806
H -0.0838 0.6672 0.4944
H 1.9779 3.0679 3.1461
C 4.1508 2.3407 -1.1127
C 2.8227 3.2425 0.6898
C 3.7993 3.3944 -0.2908
C -1.7013 -0.8491 -1.4675
H -3.8202 -0.6726 -1.7130
C 2.4356 0.9780 -0.0868
N -4.8954 -0.0332 0.6896
H 1.2727 0.8715 2.1965
N 0.2427 -0.0411 -0.1488
Cl 2.2226 -1.3318 1.4176
H 4.3102 4.3420 -0.3881
C -0.5311 -1.7611 -1.7440
C 2.1607 2.0255 0.8143
H -4.3840 -2.4842 -0.0096
H -2.1654 -3.5878 -0.1051
C 3.4824 1.1172 -1.0024
H -2.9599 -0.1587 0.9913
H 4.6838 0.2330 -2.3512
H -0.2386 -2.6267 1.0798
N 1.1853 1.8016 1.8055
N 1.0628 2.7267 2.8663
H -5.6844 -0.5115 1.1019
C 1.6037 -0.2583 -0.1183
C -1.0598 -1.9654 0.8061
N 3.8253 0.0556 -1.8544
N -3.7351 -0.8082 0.9836
H -1.6142 0.1330 -1.9101
H -0.7396 -2.8198 -1.8169
C -2.3433 -2.7640 0.5909
H 4.9431 2.4508 -1.8410
H 0.5264 3.5166 2.5354
H 1.8860 -0.9395 -0.9084
C -0.6666 -1.1263 -0.3955
SMILES: NNc1cccc(N)c1[C@@H](Cl)N[C@@]12CC[C@@H](NN)C[C@@H]1C2

44
C14H23ClN6
C 2.2961 -1.7085 -0.6799
C -3.2532 -0.3040 1.1452
H 1.6796 1.2398 -3.4643
N 0.0508 -1.0918 0.1489
H -0.3432 -2.4232 3.7210
C 0.8132 0.0016 -1.9428
H 2.4697 3.7627 -2.6429
H 0.2427 -1.8379 0.8034
N -0.3794 -1.8994 2.8605
H -1.1169 0.5499 -0.1251
N 3.3255 3.3969 -3.0548
H 4.3061 0.1865 -0.9804
C 2.7721 1.5181 -1.6270
H 3.7685 1.3102 0.2602
N -3.4690 0.6962 0.1819
C 1.1767 -0.7189 -0.6656
C -4.3176 -0.9646 1.7573
H 0.3037 -0.6921 -2.6137
C 2.0204 0.6424 -2.6176
H 2.8213 -1.8644 -1.6117
H -5.3042 0.6063 -0.5418
H 4.4346 2.6807 -1.6022
N 3.8104 2.2918 -2.2966
H 0.1922 -1.0659 2.9352
H 2.1827 -2.5950 -0.0707
H -5.2244 1.3192 0.9306
C -2.7714 -2.2394 3.1023
Cl 0.1031 1.1940 1.8056
H -2.8135 1.4570 0.2574
C -0.7992 -0.1261 0.6537
C 2.4848 -0.3844 0.0233
N -4.7620 1.2389 0.0300
H 2.7067 -0.1086 -3.0154
C -1.9306 -0.6741 1.4560
H 2.0384 2.1864 -1.1432
H -4.8949 -2.4496 3.1846
C -4.0652 -1.9399 2.7154
H -5.3354 -0.7273 1.4914
H 3.0953 3.0616 -3.9793
C 3.4226 0.6629 -0.5477
H -2.5815 -2.9627 3.8839
C -1.6992 -1.5951 2.4842
H 2.4405 -0.4298 1.1019
H 0.1034 0.7997 -1.7112
SMILES: NNc1cccc(N)c1[C@@H](Cl)N[C@@]12CC[C@H](NN)C[C@@H]1C2

31
C10H12N6O2S
H -0.2032 2.6575 -4.0171
C -0.9994 2.9139 0.8751
N 1.5212 0.5268 2.1476
H -1.4441 3.3305 -1.1903
C -0.2375 2.1776 1.7724
C 0.7786 1.0297 -0.0934
H -0.3327 2.3294 2.8390
N -0.6735 2.2527 -3.2209
O 0.7712 -1.1082 -2.4580
C -1.7034 -3.2343 0.1010
C 0.2285 -2.1140 -0.1372
N -0.8539 -2.6059 -0.7169
N 0.3203 1.7343 -2.3579
C -0.2990 -2.7849 1.9475
H 1.3391 0.7327 3.1170
H -2.1612 -3.8589 2.1148
C -1.4672 -3.3529 1.4620
H 2.5653 0.0262 0.1012
H -2.5929 -3.6460 -0.3563
N 1.7856 0.1143 -0.5412
H -0.0443 -2.8253 2.9981
H 0.6827 0.8387 -2.6456
H 1.5092 -0.4744 1.9896
N 0.5677 -2.1618 1.1467
O 2.6344 -2.0982 -1.1496
C -0.8698 2.7426 -0.4936
C 0.6572 1.2262 1.2897
H -1.2633 1.4980 -3.5549
C 0.0513 1.8199 -1.0008
H -1.7062 3.6410 1.2503
S 1.4395 -1.3272 -1.2188
SMILES: NNc1cccc(N)c1NS(=O)(=O)c1ncccn1

34
C11H16F2N4O
N -1.3944 1.4125 5.1423
C 0.7136 1.6293 -2.6096
H -1.4200 2.2881 4.6383
H -1.8314 0.5982 0.3469
C -1.1377 -0.8195 -0.9425
C 0.3353 -0.7171 -2.8645
H 1.2975 1.4673 -5.4198
H -2.0013 -0.6430 -1.5919
F 1.0090 -0.4835 -5.6629
C 1.1514 -1.7575 2.5766
C -0.0176 -0.0071 3.7339
N 0.0457 -0.1986 -1.5258
H -0.9424 -1.8908 -0.9098
C -0.5999 -0.5627 1.4445
H 1.5741 -1.1732 4.6002
H -1.5577 0.9704 2.5975
H 0.5762 -2.1340 0.5474
C 0.7507 0.6487 -4.9524
O -0.3712 1.1604 -1.8328
C 0.3850 -1.5479 1.4321
N -0.1601 0.7832 4.8794
F -0.5761 0.9087 -5.0914
H 0.9218 -1.6283 -2.7827
H 0.3563 2.4938 -3.1651
N -1.4541 -0.3350 0.3626
H -2.1602 0.8374 4.8034
C 0.9660 -1.0050 3.7214
H 2.1835 0.2657 -3.4611
H -0.5854 -0.9176 -3.4236
C 1.1096 0.4390 -3.5054
C -0.7938 0.2042 2.6012
H 1.5439 1.9148 -1.9627
H 0.1703 0.3237 5.7114
H 1.9134 -2.5245 2.5649
SMILES: NNc1cccc(NCN2C[C@@H](C(F)F)CO2)c1